# Conformers of CC/C(C)=C/CN, calculated (isolated molecules, atoms numbered as in the SMILES, hydrogens last, machine-learned potential, ±0.1 kcal/mol)

conformer  shape                                                    ΔE (kcal/mol)
1          C1-C2-C3-C4 63°; C3-C5-C6-N7 112°; C5-C6-N7-H19 -53°     0.00
2          C1-C2-C3-C4 64°; C3-C5-C6-N7 122°; C5-C6-N7-H19 178°     0.02
3          C1-C2-C3-C4 -177°; C3-C5-C6-N7 -108°; C5-C6-N7-H19 -62°  0.04
4          C1-C2-C3-C4 180°; C3-C5-C6-N7 -120°; C5-C6-N7-H19 64°    0.05
5          C1-C2-C3-C4 -65°; C3-C5-C6-N7 121°; C5-C6-N7-H19 179°    0.16